Geometry (computed, gas phase, Å, at the energy minimum):

16
C6H7FO2
H 2.010 -1.465 0.611
O -1.160 2.245 -1.158
C -2.006 -1.090 -0.181
O 0.194 0.712 1.671
F -0.861 -1.770 -0.035
H 2.961 -0.007 0.364
H 1.153 1.389 -1.073
H -3.036 0.636 -0.611
C -2.055 0.193 -0.528
H 2.421 -0.445 2.009
H -2.870 -1.705 0.020
H 0.650 -0.291 -1.290
C 0.494 0.608 -0.692
C 0.878 0.326 0.752
C 2.155 -0.441 0.957
C -0.927 1.104 -0.816
SMILES: CC(=O)CC(=O)/C=C\F

34
C15H13N3O3
O -1.422 -0.233 1.138
H -2.281 4.566 -2.620
C -3.582 4.011 -1.002
H 5.201 -2.306 -0.167
O -5.559 5.264 -0.617
C -4.554 5.083 -1.268
O 2.459 -5.060 0.463
H -4.627 3.187 0.678
N 1.023 -4.447 2.095
C 1.916 -0.094 -0.231
H 3.994 -0.410 -0.625
C 3.074 -0.860 -0.275
C 1.840 -4.184 1.038
C 0.736 -1.976 0.671
H -0.192 -2.398 1.031
C -2.812 2.118 0.255
C -1.706 2.088 -0.608
H 0.040 1.296 -1.204
H -2.900 1.390 1.042
N -0.668 1.169 -0.500
C 0.731 -0.653 0.239
H 4.310 -3.730 -0.737
H 4.571 -3.507 0.971
C 1.892 -2.748 0.612
H 1.005 -5.391 2.436
C -0.554 0.098 0.352
C -3.754 3.103 0.045
C 3.090 -2.195 0.126
H -4.309 5.737 -2.123
H 1.964 0.945 -0.530
H 0.676 -3.713 2.681
C 4.370 -2.976 0.043
N -1.522 2.946 -1.614
C -2.451 3.882 -1.797
SMILES: Cc1ccc(C(=O)Nc2ccc(C=O)cn2)cc1C(N)=O

41
C10H17N7O5SSi
H -1.609 -1.603 -2.864
N 0.375 -1.107 -2.508
N -1.080 2.141 3.815
S 1.129 -2.214 2.109
H 2.400 -0.875 -2.489
H 0.418 -3.058 4.187
O 1.547 -0.044 -4.141
H -1.273 0.140 -2.925
H -2.787 0.226 0.750
H -0.074 -2.537 -1.051
H 2.178 -2.764 4.094
O 1.112 2.549 -3.778
C 1.500 -0.651 -3.068
Si -0.508 -0.507 0.216
H -2.394 0.652 -0.913
C -2.292 -0.127 -0.157
C -0.317 1.783 1.846
C -0.480 -1.575 1.772
N -1.460 3.151 3.112
H 1.059 -1.381 4.297
N -0.993 2.940 1.871
O 2.087 -1.206 1.728
C 1.192 -2.368 3.863
H 1.411 -1.659 -0.797
H 1.422 1.641 -4.036
C -0.886 -0.851 -3.172
H -0.735 -0.902 -4.246
H -2.824 -1.012 -0.506
C 0.343 1.163 0.667
H -1.168 -2.419 1.707
O 0.009 3.478 -2.061
N -0.366 1.265 3.061
C 0.781 2.498 -2.526
C 0.375 -1.539 -1.119
H -1.124 3.594 1.112
N -0.263 3.136 -0.715
H -0.759 -0.924 2.604
O 1.230 -3.517 1.517
N 1.074 1.582 -1.646
H 1.364 0.885 0.940
C 0.386 2.013 -0.549
SMILES: CN(C=O)C[Si@@](C)(CS(C)(=O)=O)[C@@H](c1noc(O)n1)c1nnn[nH]1

41
C10H17N7O5SSi
N 2.063 -3.425 0.659
H -2.649 0.384 -1.112
N 1.351 -1.745 1.860
Si -0.304 0.490 -0.353
C 1.425 3.040 -0.809
H -2.364 1.744 -0.036
N -1.765 0.287 2.324
C -1.946 1.185 -0.874
O 1.284 -1.673 -3.795
H -0.425 0.505 -4.320
O -2.495 0.036 3.509
H 3.423 1.968 1.423
N 0.906 -2.969 0.149
O -0.525 -2.311 -2.236
C -2.555 -1.284 3.597
H -1.768 -0.031 -3.259
N -1.979 -1.939 2.643
H 1.678 -0.673 -1.298
O -3.198 -1.754 4.646
C -0.734 -1.126 0.610
H -1.283 -1.023 -4.666
H -1.851 1.860 -1.721
C -1.495 -0.905 1.872
H -3.149 -2.715 4.604
C 2.800 2.829 1.189
N 2.316 -2.690 1.687
H 3.400 3.570 0.667
C -0.941 -0.347 -3.886
O 0.455 2.769 -1.512
N 1.693 2.426 0.347
S 0.212 -1.277 -2.930
H 2.433 3.258 2.121
H 0.516 -3.318 -0.716
C 0.747 1.459 0.885
H 1.241 0.699 -2.313
H -1.371 -1.707 -0.060
H 0.068 1.952 1.587
H 2.161 3.801 -1.094
C 0.835 -0.134 -1.742
C 0.481 -1.937 0.889
H 1.309 0.723 1.466
SMILES: CN(C=O)C[Si@@](C)(CS(C)(=O)=O)[C@H](c1noc(O)n1)c1nnn[nH]1

26
C13H12O
H 3.276 -0.180 2.934
C 0.526 0.994 1.337
C 0.110 -0.184 0.665
H -2.276 -1.417 -1.423
C -0.626 -2.565 -0.637
H -1.248 1.033 -3.079
C 0.486 -2.554 0.160
C -1.049 -0.218 -0.170
H 1.083 -3.447 0.289
H -0.037 1.909 1.218
H 0.326 1.003 -2.311
H -0.228 2.502 -3.092
C 0.877 -1.368 0.830
H -0.924 -3.471 -1.147
H 1.948 1.897 2.636
C -1.394 -1.391 -0.796
C -0.538 1.637 -2.515
C 1.644 0.990 2.133
C -1.136 2.086 -1.209
H -2.773 0.768 -0.927
O -1.047 3.230 -0.821
C 2.022 -1.342 1.663
H -2.153 1.496 0.556
H 2.594 -2.252 1.786
C -1.862 1.031 -0.384
C 2.400 -0.189 2.301
SMILES: CC(=O)Cc1cccc2ccccc12

22
C6H11NO4
C -1.808 -1.173 0.473
C 0.705 1.472 -0.190
C 0.083 -0.589 1.832
H 1.173 -1.983 -2.755
N -0.541 -0.457 0.522
C 1.663 0.616 -0.989
H -1.236 0.906 -0.833
O -1.341 1.742 1.032
H -2.226 -1.095 -0.528
H 0.293 -1.641 2.016
O 0.069 0.001 -2.681
H 2.348 1.279 -1.517
C 1.005 -0.296 -1.986
O 1.631 -1.482 -2.068
H -2.535 -0.784 1.194
C -0.682 0.914 0.109
H -0.551 -0.205 2.636
H -1.629 -2.225 0.692
H -0.739 2.477 1.213
O 1.043 2.544 0.258
H 2.248 0.025 -0.286
H 1.028 -0.045 1.858
SMILES: CN(C)[C@@H](O)C(=O)CC(=O)O